**Electron affinities of radicals (computed, gas phase, 298.15 K, machine-learned potential, ±0.5 kcal/mol)**

| radical | anion | electron affinity (kcal/mol) |
| --- | --- | --- |
| COC[N]C(=O)C(N)[N+](=O)[O-] | COC[N-]C(=O)C(N)[N+](=O)[O-] | 81.8 |